Calculated proton affinities (gas phase, 298.15 K, ±0.6 kcal/mol)

**CC(=O)OC1CCN(C(C)(C)C)C1**

ion formed: atom | proton affinity (kcal/mol)
CC(=O)OC1CC[NH+](C(C)(C)C)C1: N | 241.0

**CC(C)(C)C1COC(=O)C1**

CC(C)(C)C1COC(=[OH+])C1: O | 204.5
CC(C)(C)C1C[OH+]C(=O)C1: O | 185.9

**N#Cc1ccc(C2NC(=O)NC2=O)cc1**

N#Cc1ccc(C2NC(=[OH+])NC2=O)cc1: O | 195.0
[NH+]#Cc1ccc(C2NC(=O)NC2=O)cc1: N | 193.5
N#Cc1ccc(C2NC(=O)NC2=[OH+])cc1: O | 192.8

**CS(=O)C=CC(O)c1ccc(N)cc1**

CS(=[OH+])C=CC(O)c1ccc(N)cc1: O | 225.2
CS(=O)C=CC(O)c1ccc([NH3+])cc1: N | 211.5

**CC(C)(C)C(N)C(=O)NCC(N)=O**

CC(C)(C)C([NH3+])C(=O)NCC(N)=O: N | 229.1
CC(C)(C)C(N)C(=[OH+])NCC(N)=O: O | 225.4

**CS(=O)(=O)CNC(=O)C(N)F**

CS(=O)(=O)CNC(=O)C([NH3+])F: N | 210.1
CS(=O)(=O)CNC(=[OH+])C(N)F: O | 206.6

**COC(=O)c1cccc(C(=O)OCCN)c1**

COC(=O)c1cccc(C(=O)OCC[NH3+])c1: N | 227.2
COC(=[OH+])c1cccc(C(=O)OCCN)c1: O | 204.3
C[OH+]C(=O)c1cccc(C(=O)OCCN)c1: O | 181.0

**CC(=O)c1ccc2ccc(CN)nc2c1**

CC(=O)c1ccc2ccc(CN)[nH+]c2c1: N | 235.5
CC(=O)c1ccc2ccc(C[NH3+])nc2c1: N | 227.8
CC(=[OH+])c1ccc2ccc(CN)nc2c1: O | 208.9

**O=CNC(=O)NC(=O)C1CCSCS1**

O=CNC(=[OH+])NC(=O)C1CCSCS1: O | 212.0
O=C(NC=[OH+])NC(=O)C1CCSCS1: O | 210.8
O=CNC(=O)NC(=[OH+])C1CCSCS1: O | 209.6
O=CNC(=O)NC(=O)C1CC[SH+]CS1: S | 198.4

**CNc1cnc(C(C)(C)C)o1**

CNc1c[nH+]c(C(C)(C)C)o1: N | 229.3
C[NH2+]c1cnc(C(C)(C)C)o1: N | 208.5

**FC(F)c1cnncn1**

FC(F)c1cn[nH+]cn1: N | 202.4
FC(F)c1c[nH+]ncn1: N | 200.3
FC(F)c1cnnc[nH+]1: N | 191.9

**CC=CCO**

CC=CC[OH2+]: O | 190.8